Acidities (calculated, isolated molecules, 298.15 K, ±2 kJ/mol):

Oc1ncc(Cl)cn1:

ion formed	atom	deprotonation enthalpy (kJ/mol)
[O-]c1ncc(Cl)cn1	O	1407

NC(=O)c1cccc(NCBr)c1:

ion formed	atom	deprotonation enthalpy (kJ/mol)
[NH-]C(=O)c1cccc(NCBr)c1	N	1467

CN(C)C(C)(N)O:

ion formed	atom	deprotonation enthalpy (kJ/mol)
CN(C)C(C)(N)[O-]	O	1534
CN(C)C(C)([NH-])O	N	1596

CC#CCC(=N)OCCCO:

ion formed	atom	deprotonation enthalpy (kJ/mol)
CC#CCC(=N)OCCC[O-]	O	1543

CC(=O)c1cc(F)on1:

ion formed	atom	deprotonation enthalpy (kJ/mol)
[CH2-]C(=O)c1cc(F)on1	C	1484

CC(=O)OCC(C)COC(C)=O:

ion formed	atom	deprotonation enthalpy (kJ/mol)
[CH2-]C(=O)OCC(C)COC(C)=O	C	1543

NCn1nnnc1NN:

ion formed	atom	deprotonation enthalpy (kJ/mol)
NCn1nnnc1[N-]N	N	1438
[NH-]Cn1nnnc1NN	N	1504
[NH-]Nc1nnnn1CN	N	1517

O=CCCCC1CC1:

ion formed	atom	deprotonation enthalpy (kJ/mol)
O=C[CH-]CCC1CC1	C	1520

Nc1c[nH]c2cc(Br)ccc12:

ion formed	atom	deprotonation enthalpy (kJ/mol)
Nc1c[n-]c2cc(Br)ccc12	N	1442
[NH-]c1c[nH]c2cc(Br)ccc12	N	1539

O=S(=O)(CF)NCCc1ccccc1:

ion formed	atom	deprotonation enthalpy (kJ/mol)
O=S(=O)(CF)[N-]CCc1ccccc1	N	1422
O=S(=O)([CH-]F)NCCc1ccccc1	C	1533